**Conformers, calculated (isolated molecules, atoms numbered as in the SMILES, hydrogens last, ±0.4 kJ/mol)**

**NC(=O)N1CC[C@H]2CCC[C@]21C(=O)O**

conformer,shape,relative energy (kJ/mol)
1,H15-N1-C2-O3 -164°; N1-C2-N4-C5 0°; C10-C11-C12-O13 -109°; C11-C12-O14-H28 3°; hydrogen bond O14-H···O3 1.66 Å,0.0
2,H15-N1-C2-O3 158°; N1-C2-N4-C5 -6°; C10-C11-C12-O13 -106°; C11-C12-O14-H28 5°; hydrogen bond O14-H···O3 1.64 Å,6.1
3,H15-N1-C2-O3 -154°; N1-C2-N4-C5 4°; C10-C11-C12-O13 -105°; C11-C12-O14-H28 4°; hydrogen bond O14-H···O3 1.66 Å,6.1
4,H15-N1-C2-O3 -149°; N1-C2-N4-C5 -17°; C10-C11-C12-O13 152°; C11-C12-O14-H28 -176°,10.8
5,H15-N1-C2-O3 15°; N1-C2-N4-C5 -9°; C10-C11-C12-O13 -23°; C11-C12-O14-H28 178°,12.4

**NC(=O)N1CC[C@H]2CCC[C@@]21C(=O)O**

conformer,shape,relative energy (kJ/mol)
1,H15-N1-C2-O3 15°; N1-C2-N4-C5 15°; C10-C11-C12-O13 108°; C11-C12-O14-H28 -5°; hydrogen bond O14-H···O3 1.72 Å,0.0
2,H15-N1-C2-O3 16°; N1-C2-N4-C5 27°; C10-C11-C12-O13 -164°; C11-C12-O14-H28 -180°,9.9
3,H15-N1-C2-O3 150°; N1-C2-N4-C5 -166°; C10-C11-C12-O13 17°; C11-C12-O14-H28 179°,10.5
4,H15-N1-C2-O3 -13°; N1-C2-N4-C5 180°; C10-C11-C12-O13 118°; C11-C12-O14-H28 -176°,15.9
5,H15-N1-C2-O3 135°; N1-C2-N4-C5 -173°; C10-C11-C12-O13 102°; C11-C12-O14-H28 -4°,19.2